**Electron affinities of radicals (calculated, isolated molecules, 298.15 K, ±0.5 kcal/mol)**

radical            anion               electron affinity (kcal/mol)
CC1CCCC[C]1C(=O)O  CC1CCCC[C-]1C(=O)O  36.2
CC1CCCCC1C([O])=O  CC1CCCCC1C(=O)[O-]  78.4